**Calculated enthalpies of homolysis of CSc1ccnc(CO)n1 (isolated molecules, 298.15 K, ±0.5 kcal/mol)**

| bond | radicals formed | enthalpy of homolysis (kcal/mol) |
| --- | --- | --- |
| C-S | methyl radical, [CH3] + OCc1nccc([S])n1 | 77.7 |
| C-H | CSc1ccnc([CH]O)n1 + hydrogen atom, [H] | 80.2 |
| C-S | C[S] + OCc1n[c]ccn1 | 85.7 |
| C-O | [CH2]c1nccc(SC)n1 + hydroxyl radical, [OH] | 86.2 |
| C-H | [CH2]Sc1ccnc(CO)n1 + hydrogen atom, [H] | 95.3 |
| C-C | CSc1ccn[c]n1 + [CH2]O | 100.2 |
| C-H | CSc1c[c]nc(CO)n1 + hydrogen atom, [H] | 108.1 |
| O-H | CSc1ccnc(C[O])n1 + hydrogen atom, [H] | 109.2 |
| C-H | CSc1[c]cnc(CO)n1 + hydrogen atom, [H] | 115.4 |